# Computed proton affinities (isolated molecules, 298.15 K, machine-learned potential, ±1.7 kJ/mol)

## COC(=O)CN

ion formed: atom, proton affinity (kJ/mol)
- COC(=O)C[NH3+]: N, 904
- COC(=[OH+])CN: O, 870

## CC#CCP

- CC#CC[PH3+]: P, 858